**Geometry, computed (gas phase, Å, at the energy minimum)**

**N#C[C@@]12CNCC[C@H]1N[C@H](NCc1ncccn1)O2, C12H16N6O**

Rotational constants (GHz): 0.650, 0.307, 0.268

35
N#C[C@@]12CNCC[C@H]1N[C@H](NCc1ncccn1)O2
N 0.8983 3.8575 -0.5925
C 0.5628 2.7568 -0.4726
C 0.0840 1.3659 -0.2612
C -1.2917 1.4284 0.3970
N -2.2334 2.0846 -0.5016
C -2.2789 1.5158 -1.8503
C -0.9146 1.3612 -2.5479
C -0.0352 0.6121 -1.5740
N 1.3737 0.4095 -1.8651
C 2.0465 0.2155 -0.5755
N 2.5101 -1.1129 -0.3682
C 1.4882 -2.1364 -0.2122
C 0.7487 -2.0847 1.1020
N -0.5835 -2.1416 1.0678
C -1.2044 -2.0814 2.2491
C -0.5156 -1.9622 3.4442
C 0.8697 -1.9362 3.3598
N 1.5114 -2.0041 2.1962
O 1.0710 0.6288 0.4219
H -1.2553 1.9689 1.3407
H -1.6159 0.4048 0.5886
H -2.0200 3.0728 -0.5510
H -2.7434 0.5294 -1.7722
H -2.9439 2.1367 -2.4476
H -1.0359 0.8071 -3.4800
H -0.4771 2.3320 -2.7859
H -0.5459 -0.3260 -1.3119
H 1.5596 -0.3758 -2.4721
H 2.9058 0.8809 -0.4896
H 3.1525 -1.1428 0.4125
H 1.9759 -3.1088 -0.2921
H 0.7659 -2.0674 -1.0221
H -2.2860 -2.1245 2.2266
H -1.0280 -1.9010 4.3917
H 1.4846 -1.8629 4.2476

**C[C@@H](c1n[nH]c(F)n1)[P@@](C)CCC1(N(C)C)CCCC1, C14H26FN4P**

Rotational constants (GHz): 0.456, 0.205, 0.172

46
C[C@@H](c1n[nH]c(F)n1)[P@@](C)CCC1(N(C)C)CCCC1
C -2.1683 2.5677 -1.7070
C -2.1924 1.1579 -2.2962
C -0.9522 0.8531 -3.0532
N -0.9519 0.1424 -4.1691
N 0.3758 0.0911 -4.4841
C 1.0580 0.7668 -3.5589
F 2.3614 0.8778 -3.6269
N 0.2948 1.2652 -2.6366
P -2.6178 -0.1140 -0.9850
C -2.8718 -1.5820 -2.0574
C -0.9887 -0.5820 -0.2575
C -0.4022 0.4866 0.6662
C 0.5736 -0.0191 1.7402
N 1.8134 -0.6440 1.2330
C 2.4591 0.1121 0.1753
C 1.7678 -2.0484 0.8697
C -0.1089 -0.9380 2.7613
C 0.8316 -0.9444 3.9689
C 1.5058 0.4472 3.9518
C 0.9974 1.1307 2.6729
H -3.0938 2.7623 -1.1685
H -2.0577 3.3120 -2.4955
H -1.3361 2.6879 -1.0172
H -3.0229 1.0732 -3.0014
H 0.7047 -0.3736 -5.3100
H -2.0535 -1.7310 -2.7623
H -3.8004 -1.4717 -2.6163
H -2.9643 -2.4615 -1.4204
H -0.2810 -0.8600 -1.0423
H -1.2086 -1.4918 0.3090
H 0.0863 1.2507 0.0581
H -1.2199 0.9863 1.1948
H 2.5223 1.1658 0.4368
H 3.4743 -0.2622 0.0418
H 1.9393 0.0406 -0.7901
H 1.4317 -2.6578 1.7046
H 1.1369 -2.2714 -0.0017
H 2.7830 -2.3636 0.6269
H -0.3449 -1.9328 2.3894
H -1.0568 -0.4654 3.0291
H 0.2940 -1.1374 4.8962
H 1.5820 -1.7262 3.8591
H 2.5879 0.3434 3.9247
H 1.2549 1.0318 4.8359
H 1.7405 1.7854 2.2217
H 0.1176 1.7402 2.8902

**CC/C(=C/c1ccccc1)C1CC1, C13H16**

Rotational constants (GHz): 1.515, 0.461, 0.379

29
CC/C(=C/c1ccccc1)C1CC1
C -3.0829 1.3883 -0.4029
C -2.0744 1.3478 0.7453
C -0.8634 0.5164 0.4097
C 0.2227 1.1206 -0.1043
C 1.4909 0.4979 -0.5147
C 2.1100 -0.5121 0.2293
C 3.3188 -1.0608 -0.1834
C 3.9360 -0.6084 -1.3441
C 3.3403 0.4075 -2.0847
C 2.1359 0.9586 -1.6680
C -0.9452 -0.9528 0.5988
C -2.2427 -1.6539 0.9108
C -1.1970 -1.5304 1.9749
H -3.9761 1.9451 -0.1206
H -2.6385 1.8712 -1.2722
H -3.3846 0.3856 -0.7015
H -1.7532 2.3632 0.9778
H -2.5571 0.9627 1.6468
H 0.1633 2.1928 -0.2668
H 1.6521 -0.8503 1.1482
H 3.7835 -1.8367 0.4090
H 4.8765 -1.0350 -1.6629
H 3.8154 0.7723 -2.9846
H 1.6782 1.7523 -2.2442
H -0.2555 -1.5228 -0.0066
H -2.3951 -2.6213 0.4574
H -3.1369 -1.0609 1.0204
H -1.3825 -0.8277 2.7742
H -0.6384 -2.4094 2.2589

**CC/C(=C\c1ccccc1)C1CC1, C13H16**

Rotational constants (GHz): 1.582, 0.418, 0.378

29
CC/C(=C\c1ccccc1)C1CC1
C 2.3339 -1.5259 -0.9898
C 1.0790 -0.6642 -1.1188
C 0.9323 0.3303 0.0033
C -0.1809 0.4818 0.7391
C -1.4695 -0.2135 0.5712
C -2.0897 -0.3531 -0.6739
C -3.3135 -1.0024 -0.7913
C -3.9430 -1.5203 0.3350
C -3.3469 -1.3705 1.5830
C -2.1275 -0.7157 1.6986
C 2.1397 1.1553 0.2937
C 2.4954 2.2829 -0.6419
C 2.0272 2.5752 0.7591
H 2.3416 -2.0579 -0.0384
H 3.2406 -0.9264 -1.0514
H 2.3690 -2.2643 -1.7891
H 0.2035 -1.3092 -1.1563
H 1.1195 -0.1238 -2.0695
H -0.1358 1.1725 1.5746
H -1.6186 0.0684 -1.5509
H -3.7781 -1.0971 -1.7628
H -4.8937 -2.0258 0.2429
H -3.8328 -1.7615 2.4659
H -1.6692 -0.5972 2.6719
H 2.9884 0.6049 0.6796
H 3.5356 2.4425 -0.8811
H 1.8016 2.4907 -1.4434
H 2.7544 2.9329 1.4715
H 1.0375 2.9912 0.8692

**FC(F)[C@@H]1NCCCO1, C5H9F2NO**

Rotational constants (GHz): 3.258, 1.133, 0.887

18
FC(F)[C@@H]1NCCCO1
F -1.3171 2.3326 1.8412
C -0.3262 1.4160 1.8770
F -0.4798 0.6998 3.0253
C -0.4402 0.4784 0.6959
N 0.5121 -0.5983 0.8535
C 0.4410 -1.5132 -0.2835
C 0.7313 -0.7213 -1.5477
C -0.2189 0.4590 -1.6223
O -0.1419 1.2418 -0.4373
H 0.6345 1.9249 1.9038
H -1.4828 0.1194 0.6292
H 0.3218 -1.0853 1.7194
H -0.5517 -1.9799 -0.3703
H 1.1729 -2.3056 -0.1406
H 0.6104 -1.3506 -2.4300
H 1.7575 -0.3563 -1.5174
H 0.0272 1.1302 -2.4406
H -1.2501 0.1086 -1.7556

**O=C[C@@H](/C=C/c1cccs1)Cc1ccccc1, C15H14OS**

Rotational constants (GHz): 1.263, 0.151, 0.142

31
O=C[C@@H](/C=C/c1cccs1)Cc1ccccc1
O -2.1318 1.9752 0.4987
C -1.0393 1.8187 0.0118
C -0.3096 0.4886 -0.0405
C 0.7020 0.5240 1.0695
C 2.0263 0.5795 0.8770
C 3.0369 0.6265 1.9177
C 4.3975 0.6236 1.7334
C 5.1268 0.6764 2.9503
C 4.3074 0.7207 4.0413
S 2.6530 0.6991 3.5976
C -1.2663 -0.7019 0.0895
C -2.1134 -0.8986 -1.1399
C -1.6007 -1.5973 -2.2341
C -2.3566 -1.7720 -3.3874
C -3.6429 -1.2477 -3.4611
C -4.1639 -0.5518 -2.3763
C -3.4039 -0.3771 -1.2241
H -0.4700 2.6782 -0.3841
H 0.2222 0.4440 -0.9956
H 0.2982 0.5161 2.0784
H 2.4133 0.5824 -0.1369
H 4.8504 0.5830 0.7539
H 6.2035 0.6828 3.0135
H 4.5847 0.7675 5.0806
H -1.8992 -0.5465 0.9632
H -0.6681 -1.5966 0.2673
H -0.6042 -2.0183 -2.1764
H -1.9462 -2.3220 -4.2227
H -4.2352 -1.3853 -4.3547
H -5.1641 -0.1443 -2.4246
H -3.8065 0.1733 -0.3851